Calculated positions (Å), relaxed positions (Å), forces (eV/Å, ±0.009) and work on the way back, half of force times distance (eV), distorted molecules. Atoms in the order of the SMILES, hydrogens last

**C=C[C@@H](S/C=C/C1CCC1)c1ccncc1**

{"atoms": ["C", "C", "C", "S", "C", "C", "C", "C", "C", "C", "C", "C", "C", "N", "C", "C", "H", "H", "H", "H", "H", "H", "H", "H", "H", "H", "H", "H", "H", "H", "H", "H", "H"],
 "positions": [[0.87, 2.038, -2.205], [-0.059, 2.281, -1.177], [-0.946, 1.352, -0.634], [-0.701, 0.486, 1.075], [0.775, -0.234, 0.607], [1.055, -1.444, 0.884], [2.308, -2.149, 0.563], [3.216, -2.742, 2.008], [3.658, -4.067, 1.115], [2.298, -3.623, 0.293], [-2.363, 1.947, -0.524], [-3.479, 1.548, -1.272], [-4.847, 2.294, -1.257], [-5.029, 3.218, -0.344], [-3.921, 3.649, 0.458], [-2.657, 3.107, 0.299], [0.701, 1.115, -2.674], [1.55, 2.839, -2.458], [0.142, 3.191, -0.502], [-1.211, 0.51, -1.37], [1.667, 0.338, 0.073], [0.317, -2.129, 1.561], [3.104, -1.52, 0.207], [2.265, -3.124, 2.813], [3.881, -2.278, 2.363], [4.525, -3.815, 0.632], [3.569, -4.931, 1.603], [1.535, -4.144, 0.511], [2.44, -3.798, -0.917], [-3.478, 0.785, -1.947], [-5.517, 1.926, -1.847], [-4.18, 4.471, 1.077], [-1.914, 3.479, 1.043]],
 "relaxed_positions": [[0.799, 2.026, -2.18], [0.004, 2.252, -1.135], [-1.063, 1.301, -0.694], [-0.661, 0.579, 0.946], [0.829, -0.26, 0.556], [1.085, -1.497, 0.992], [2.381, -2.194, 0.795], [3.109, -2.782, 2.032], [3.536, -3.98, 1.158], [2.373, -3.629, 0.207], [-2.409, 1.963, -0.561], [-3.489, 1.541, -1.326], [-4.712, 2.185, -1.184], [-4.925, 3.2, -0.345], [-3.882, 3.596, 0.39], [-2.62, 3.02, 0.323], [0.698, 1.127, -2.775], [1.562, 2.733, -2.468], [0.118, 3.153, -0.543], [-1.137, 0.477, -1.405], [1.57, 0.305, 0.001], [0.315, -2.038, 1.536], [3.068, -1.563, 0.227], [2.384, -3.085, 2.788], [3.881, -2.174, 2.501], [4.5, -3.8, 0.685], [3.542, -4.967, 1.614], [1.459, -4.149, 0.494], [2.523, -3.736, -0.865], [-3.384, 0.721, -2.023], [-5.564, 1.87, -1.774], [-4.067, 4.417, 1.071], [-1.823, 3.385, 0.956]],
 "forces": [[-2.98, 1.556, 3.25], [5.583, 2.811, -0.447], [-5.449, -3.641, 0.028], [-0.037, 1.841, -1.479], [2.087, 3.771, -1.794], [-0.459, -6.161, 2.671], [1.634, -0.756, 4.731], [-12.633, -8.733, -4.785], [-5.389, 6.157, -0.231], [8.287, 1.771, -6.666], [-2.082, 1.773, 0.072], [-1.785, 3.248, 1.178], [8.8, 0.445, 5.475], [0.641, 1.039, 0.442], [-1.26, -2.152, -3.1], [0.494, -0.211, 1.573], [0.516, -0.922, -1.136], [0.099, -0.459, -0.357], [-0.539, -1.088, -1.333], [1.188, 0.724, 1.003], [-2.308, -0.626, 0.938], [1.453, 1.7, -1.847], [0.004, -0.04, -1.201], [3.099, 1.317, -2.115], [9.016, 6.989, 5.305], [2.021, 0.054, -1.335], [0.146, -3.373, 1.7], [-5.659, -3.338, 2.201], [-0.46, 0.089, 2.606], [0.488, -2.172, -1.683], [-4.381, -1.672, -3.307], [0.165, 0.353, 0.602], [-0.298, -0.292, -0.96]],
 "work": [[0.137], [0.126], [0.411], [0.18], [0.053], [0.301], [0.625], [0.793], [0.592], [0.592], [0.061], [-0.034], [0.77], [0.024], [0.138], [0.037], [0.051], [0.027], [0.054], [0.014], [0.088], [0.099], [-0.011], [0.237], [0.729], [-0.06], [0.068], [0.205], [0.051], [0.156], [0.029], [-0.002], [0.042]]}

Sum of the work: 6.583 eV. Energy above the relaxed shape: 6.692 eV

**CC#C[C@@H]1C=CCC[C@H]1CCl**

{"atoms": ["C", "C", "C", "C", "C", "C", "C", "C", "C", "C", "Cl", "H", "H", "H", "H", "H", "H", "H", "H", "H", "H", "H", "H", "H"],
 "positions": [[-0.853, 0.325, 4.008], [-0.68, 0.482, 2.566], [-0.401, 0.703, 1.41], [-0.131, 0.739, -0.007], [-1.35, 0.897, -0.818], [-1.669, 0.312, -2.007], [-0.578, -0.673, -2.642], [0.761, -0.465, -2.04], [0.756, -0.511, -0.45], [2.006, -0.573, 0.043], [3.129, 0.826, -0.267], [-0.255, -0.383, 4.553], [-1.862, -0.018, 4.155], [-0.797, 1.306, 4.535], [0.466, 1.639, -0.178], [-2.192, 1.536, -0.384], [-2.579, 0.414, -2.476], [-0.984, -1.713, -2.525], [-0.663, -0.385, -3.674], [1.235, 0.453, -2.316], [1.484, -1.315, -2.403], [0.232, -1.414, -0.167], [1.99, -0.62, 1.097], [2.563, -1.539, -0.084]],
 "relaxed_positions": [[-0.883, 0.371, 4.023], [-0.599, 0.499, 2.595], [-0.366, 0.617, 1.417], [-0.087, 0.721, -0.019], [-1.372, 0.872, -0.801], [-1.613, 0.243, -1.951], [-0.623, -0.662, -2.623], [0.772, -0.49, -2.036], [0.715, -0.491, -0.514], [2.083, -0.582, 0.134], [3.148, 0.791, -0.31], [-0.203, -0.34, 4.488], [-1.901, 0.022, 4.184], [-0.768, 1.329, 4.526], [0.526, 1.615, -0.177], [-2.12, 1.525, -0.37], [-2.571, 0.387, -2.435], [-0.951, -1.701, -2.517], [-0.609, -0.458, -3.695], [1.2, 0.456, -2.373], [1.436, -1.284, -2.385], [0.178, -1.39, -0.188], [2.005, -0.568, 1.218], [2.602, -1.481, -0.185]],
 "forces": [[-1.045, 1.215, 0.358], [1.002, 0.016, 0.245], [-0.476, -0.584, 0.707], [1.636, -0.411, -0.291], [-3.682, 0.421, -1.225], [4.617, -1.365, 2.399], [-3.225, 0.918, 0.635], [1.743, -2.502, 0.855], [-6.412, 1.61, -4.833], [6.74, -1.22, 3.33], [-0.34, -0.47, -0.275], [0.745, -0.255, -0.372], [-0.593, -0.112, 0.24], [0.131, -0.661, -0.459], [0.294, -0.04, -0.098], [1.48, -0.704, -0.367], [-1.802, 0.388, -0.877], [0.574, 0.776, -0.152], [0.59, -0.366, -0.761], [0.081, 0.684, -0.373], [-1.174, 1.454, 0.618], [-0.317, -0.265, 0.234], [-0.23, 0.548, 1.548], [-0.337, 0.927, -1.087]],
 "work": [[0.046], [0.044], [0.019], [0.041], [0.025], [0.244], [0.084], [0.043], [0.302], [0.416], [0.011], [0.026], [0.013], [-0.004], [0.009], [0.055], [-0.03], [0.014], [0.037], [0.01], [0.056], [0.003], [0.106], [0.075]]}

Sum of the work: 1.646 eV. Energy above the relaxed shape: 1.584 eV

**O=C(CO)[C@@H](O)CF**

{"atoms": ["O", "C", "C", "O", "C", "O", "C", "F", "H", "H", "H", "H", "H", "H", "H"],
 "positions": [[0.324, -1.788, -0.612], [0.389, -0.644, -0.204], [1.304, -0.298, 0.939], [2.057, -1.404, 1.343], [-0.452, 0.429, -0.872], [-1.245, -0.138, -1.877], [-1.433, 1.192, 0.057], [-0.636, 1.942, 0.953], [0.694, 0.086, 1.762], [1.956, 0.523, 0.626], [1.761, -2.149, 0.805], [0.235, 1.174, -1.291], [-1.003, -1.073, -1.914], [-2.061, 1.772, -0.463], [-1.946, 0.43, 0.701]],
 "relaxed_positions": [[0.324, -1.788, -0.612], [0.389, -0.644, -0.204], [1.304, -0.298, 0.939], [2.057, -1.404, 1.343], [-0.452, 0.429, -0.872], [-1.245, -0.138, -1.877], [-1.379, 1.141, 0.102], [-0.636, 1.942, 0.953], [0.694, 0.086, 1.762], [1.956, 0.523, 0.626], [1.761, -2.149, 0.805], [0.235, 1.174, -1.291], [-1.003, -1.073, -1.914], [-2.061, 1.772, -0.463], [-1.946, 0.43, 0.701]],
 "forces": [[-0.006, 0.088, -0.026], [-0.164, 0.064, 0.241], [0.01, 0.0, -0.01], [0.004, -0.01, -0.015], [-0.734, 0.617, -0.116], [0.06, -0.112, -0.122], [3.532, -3.751, 3.247], [-0.612, 0.08, -0.576], [-0.008, 0.0, -0.021], [0.003, 0.003, 0.004], [0.005, 0.013, 0.011], [0.057, -0.037, -0.027], [-0.015, -0.004, -0.03], [-2.173, 2.228, -1.821], [0.04, 0.823, -0.737]],
 "work": [[0.0], [0.0], [0.0], [0.0], [0.0], [0.0], [0.264], [0.0], [0.0], [0.0], [0.0], [0.0], [0.0], [0.0], [0.0]]}

Sum of the work: 0.264 eV. Energy above the relaxed shape: 0.248 eV

**CSc1cccc(C(C)(C)C)c1**

{"atoms": ["C", "S", "C", "C", "C", "C", "C", "C", "C", "C", "C", "C", "H", "H", "H", "H", "H", "H", "H", "H", "H", "H", "H", "H", "H", "H", "H", "H"],
 "positions": [[-3.815, -2.54, -0.01], [-2.733, -1.861, -1.512], [-1.129, -1.407, -0.65], [-0.556, -2.565, -0.071], [0.704, -2.313, 0.431], [1.258, -1.086, 0.559], [0.508, 0.029, 0.018], [1.082, 1.531, -0.02], [1.396, 1.922, -1.428], [2.466, 1.649, 0.728], [0.094, 2.322, 0.74], [-0.748, -0.086, -0.652], [-3.225, -3.406, 0.153], [-4.726, -2.622, -0.49], [-3.784, -1.737, 0.731], [-0.822, -3.578, -0.111], [1.092, -3.034, 0.825], [2.264, -0.847, 1.012], [1.493, 3.025, -1.457], [0.33, 2.048, -1.945], [2.003, 1.402, -1.935], [3.112, 0.92, 0.117], [2.417, 1.321, 1.763], [2.824, 2.534, 0.721], [0.552, 3.301, 0.883], [-1.001, 2.235, 0.301], [-0.129, 2.061, 1.784], [-1.332, 0.622, -1.059]],
 "relaxed_positions": [[-3.724, -2.462, -0.099], [-2.768, -1.73, -1.445], [-1.215, -1.481, -0.632], [-0.503, -2.551, -0.086], [0.72, -2.312, 0.519], [1.251, -1.023, 0.564], [0.564, 0.055, 0.01], [1.099, 1.482, 0.033], [1.26, 1.985, -1.406], [2.454, 1.579, 0.73], [0.11, 2.384, 0.777], [-0.681, -0.199, -0.58], [-3.321, -3.428, 0.192], [-4.734, -2.599, -0.478], [-3.746, -1.792, 0.758], [-0.901, -3.554, -0.146], [1.278, -3.134, 0.946], [2.211, -0.874, 1.036], [1.627, 3.012, -1.405], [0.314, 1.965, -1.946], [1.973, 1.366, -1.953], [3.211, 0.981, 0.222], [2.394, 1.254, 1.769], [2.788, 2.616, 0.723], [0.481, 3.411, 0.797], [-0.868, 2.39, 0.298], [-0.02, 2.047, 1.806], [-1.258, 0.611, -1.007]],
 "forces": [[3.238, 2.358, -1.299], [-0.124, 0.544, 1.126], [-4.272, -2.997, -1.112], [1.859, 3.713, -0.727], [-4.175, 5.251, -2.422], [-0.092, 3.956, -0.901], [1.587, 1.876, -0.6], [1.759, -3.279, 2.134], [-9.083, 6.412, 2.41], [-2.442, -7.885, -1.21], [-2.739, 1.169, 0.058], [4.038, -4.506, 2.962], [-0.346, -0.885, 0.889], [-1.864, -0.649, -0.543], [-0.047, -0.591, 0.038], [-1.15, -0.842, -0.401], [4.936, -7.994, 4.212], [-1.413, -0.689, -0.555], [1.341, -0.422, 0.135], [1.926, -1.216, 0.331], [4.583, -3.802, -3.612], [-0.329, 1.238, 1.242], [-0.068, -0.254, 0.033], [2.38, 6.165, -0.461], [-0.878, 0.713, -0.576], [2.248, 1.044, 0.408], [0.704, -0.861, -0.239], [-1.576, 2.434, -1.318]],
 "work": [[0.297], [0.076], [0.285], [0.081], [-0.137], [0.123], [0.071], [0.152], [0.846], [0.289], [0.015], [0.496], [0.044], [-0.003], [0.016], [0.042], [1.114], [0.04], [0.096], [0.035], [0.032], [0.087], [0.009], [0.209], [0.095], [0.23], [0.042], [-0.106]]}

Sum of the work: 4.575 eV. Energy above the relaxed shape: 4.429 eV